# Geometry, calculated (isolated molecules, Å, at the energy minimum)

17
C4H9NO2S
C -1.5065 -0.1294 0.3747
H 0.6638 -3.0563 1.0280
O -1.9061 0.8056 -0.6028
H 0.6285 1.6546 -1.5242
H 1.9062 2.6789 -0.7946
S 0.7313 1.4724 0.8475
H -1.6834 1.6734 -0.2298
C 1.4317 1.7008 -0.7924
C 0.4523 -2.4644 0.1389
H 2.1652 0.9145 -0.9537
N 0.8477 -1.0932 0.4049
H -1.8889 -1.1017 0.0779
H 1.0802 -2.8467 -0.6624
O -0.4057 2.4341 0.9759
H -0.5944 -2.5944 -0.1341
C 0.0004 -0.1632 0.4898
H -1.9223 0.1151 1.3563
SMILES: C/N=C(\CO)[S@@](C)=O

24
C9H10N2O3
C 2.1949 0.9466 -1.6226
C -0.9712 0.7288 0.7078
C -1.4232 0.3544 -2.3927
H -1.6274 0.8939 2.7603
H -0.3381 1.0058 -3.8015
H -1.5287 1.5916 0.3716
H -1.7747 -0.6833 -2.3673
C 0.4747 -1.4948 1.5746
H -2.1745 0.9546 -1.8682
O -1.0542 -0.4902 4.6122
H 2.8593 0.1762 -2.0129
C -0.1249 0.4275 -1.6252
N 0.9017 0.8152 -2.2658
N -0.3663 -1.1626 3.8595
H 1.0175 -2.3526 1.9379
H 2.1648 0.8714 -0.5348
C 0.5362 -1.0972 0.2471
H 1.1416 -1.6553 -0.4533
O 0.2782 -2.1459 4.1906
C -0.1803 0.0167 -0.1951
C -0.3079 -0.7565 2.4483
H 2.6165 1.9091 -1.9037
C -1.0339 0.3509 2.0422
O -1.2799 0.7959 -3.7091
SMILES: C/N=C(/CO)c1ccc([N+](=O)[O-])cc1

20
C6H9F2NO2
H 1.5289 2.3844 -1.8818
C -0.0559 -2.4660 -1.0873
C -0.0012 -0.8388 0.6361
O 1.2420 1.2483 0.4636
H -2.1430 -0.7941 0.2238
H 0.3522 -2.4165 -2.0933
H 0.1337 0.7216 2.1246
C 0.7538 0.2488 1.3703
H -1.1406 -2.3678 -1.1359
C 0.8613 2.8788 -1.1791
F -1.6332 -2.4190 1.2673
H 0.0592 3.3763 -1.7115
H 0.1783 -3.4484 -0.6799
F -1.7891 -0.4325 2.1417
N 0.6135 -1.4574 -0.2829
O -0.8872 1.5855 -0.1416
H 1.6475 -0.1685 1.8223
H 1.4483 3.6013 -0.6168
C 0.2845 1.8579 -0.2495
C -1.4531 -1.0938 1.0099
SMILES: C/N=C(/COC(C)=O)C(F)F